# Bond dissociation enthalpy by substituent (calculated, gas phase, 298.15 K, ±0.02 eV)

substituent: molecule | product | bond dissociation enthalpy (eV)
phenyl: CC(C)(C)CNS(=O)(=O)Cc1ccccc1 | CC(C)(C)CN[S](=O)=O + [CH2]c1ccccc1 | 2.756
nitro: CC(C)(C)CNS(=O)(=O)C[N+](=O)[O-] | CC(C)(C)CN[S](=O)=O + [CH2][N+](=O)[O-] | 2.941
mercapto: CC(C)(C)CNS(=O)(=O)CS | CC(C)(C)CN[S](=O)=O + [CH2]S | 2.948
carboxy: CC(C)(C)CNS(=O)(=O)CC(=O)O | CC(C)(C)CN[S](=O)=O + [CH2]C(=O)O | 2.953
fluoro: CC(C)(C)CNS(=O)(=O)CF | CC(C)(C)CN[S](=O)=O + [CH2]F | 3.054
trifluoromethyl: CC(C)(C)CNS(=O)(=O)CC(F)(F)F | CC(C)(C)CN[S](=O)=O + [CH2]C(F)(F)F | 3.076
cyclopropyl: CC(C)(C)CNS(=O)(=O)CC1CC1 | CC(C)(C)CN[S](=O)=O + [CH2]C1CC1 | 3.141
aminomethyl: CC(C)(C)CNS(=O)(=O)CCN | CC(C)(C)CN[S](=O)=O + [CH2]CN | 3.317

formyl: CC(C)C(N)C(=O)NCC=O | CC(C)C(N)C(=O)N[CH]C=O + [H] | 3.445
carboxy: CC(C)C(N)C(=O)NCC(=O)O | CC(C)C(N)C(=O)N[CH]C(=O)O + [H] | 3.647
nitro: CC(C)C(N)C(=O)NC[N+](=O)[O-] | CC(C)C(N)C(=O)N[CH][N+](=O)[O-] + [H] | 3.879
H: CNC(=O)C(N)C(C)C | [CH2]NC(=O)C(N)C(C)C + [H] | 4.035
amino: CC(C)C(N)C(=O)NCN | CC(C)C(N)C(=O)N[CH]N + [H] | 4.046
methylthio: CSCNC(=O)C(N)C(C)C | CS[CH]NC(=O)C(N)C(C)C + [H] | 4.053
methylsulfonyl: CC(C)C(N)C(=O)NCS(C)(=O)=O | CC(C)C(N)C(=O)N[CH]S(C)(=O)=O + [H] | 4.094
chloro: CC(C)C(N)C(=O)NCCl | CC(C)C(N)C(=O)N[CH]Cl + [H] | 4.103

amino: COC(=O)c1nc(N)c[nH]1 | COC(=O)C1=NC(N)=C[N]1 + [H] | 3.783
hydroxy: COC(=O)c1nc(O)c[nH]1 | COC(=O)C1=NC(O)=C[N]1 + [H] | 3.999
cyclopropyl: COC(=O)c1nc(C2CC2)c[nH]1 | COC(=O)C1=NC(C2CC2)=C[N]1 + [H] | 4.102
fluoro: COC(=O)c1nc(F)c[nH]1 | COC(=O)C1=NC(F)=C[N]1 + [H] | 4.236
bromo: COC(=O)c1nc(Br)c[nH]1 | COC(=O)C1=NC(Br)=C[N]1 + [H] | 4.277
hydroxymethyl: COC(=O)c1nc(CO)c[nH]1 | COC(=O)C1=NC(CO)=C[N]1 + [H] | 4.302
H: COC(=O)c1ncc[nH]1 | COC(=O)C1=NC=C[N]1 + [H] | 4.426
cyano: COC(=O)c1nc(C#N)c[nH]1 | COC(=O)C1=NC(C#N)=C[N]1 + [H] | 4.527